**Calculated geometry (isolated molecules, Å, at the energy minimum)**

33
C15H17N
H 1.7053 1.5848 1.2491
N 0.4699 0.1280 -0.4710
H -0.5253 -0.4646 -4.6921
H 1.3624 1.0265 -2.7965
H -1.0581 0.9486 4.4803
C 1.2689 2.2506 3.7976
H 1.3000 -2.6755 -2.2965
C 0.2374 -0.8262 -2.7037
H 0.2000 2.2074 5.6306
H 2.1412 2.6587 3.3000
C 0.4364 1.3748 2.9663
C -1.5072 -0.0452 2.6629
C -0.8568 -0.3398 -3.6606
H -2.4089 -0.5049 3.0467
C -0.7492 0.7663 3.4612
H -1.9731 -1.9234 -1.5237
H 2.3215 -0.3636 -2.3157
C -0.2366 -0.6397 -1.2696
H 0.8290 -2.4619 -3.9864
C 0.0422 0.3072 0.8136
H -0.3780 -2.9236 -2.7871
C 0.8104 1.1374 1.6611
C -1.4258 -1.2943 -0.8372
H 1.7246 3.2390 5.5964
H -2.7674 -1.6073 0.7963
C -1.1295 -0.2950 1.3209
C 0.5095 -2.3136 -2.9542
H -1.0726 0.7160 -3.4961
H -1.7833 -0.9002 -3.5370
C 1.0482 2.5794 5.0744
H 1.8168 -0.1865 -4.0056
C -1.8663 -1.1221 0.4440
C 1.5141 -0.0372 -2.9682
SMILES: C=Cc1ccc2ccc(C(C)(C)C)nc2c1

26
C13H11NO
H -0.4922 -0.6829 3.6873
C -0.0307 0.0468 -0.0921
C -0.5019 1.1730 -3.5443
O -1.3235 1.7779 -4.2019
H 0.8009 0.8783 -5.1887
H 2.7059 -1.9633 2.0506
H 0.8282 -0.4381 -3.9781
C -1.9422 1.4244 -1.4997
C -0.3637 -0.4788 2.6343
C 1.8631 -1.6765 2.6688
H -3.0582 1.5555 0.3208
C -1.1936 0.4936 0.5801
C 0.8097 -0.9331 1.9702
N 0.1783 0.2737 -1.4177
C -0.7483 0.9352 -2.0794
C -1.3331 0.2115 1.9621
H 1.6280 1.0686 -3.6146
C -2.1604 1.2007 -0.1681
H -2.2213 0.5510 2.4786
H 2.6998 -2.5703 4.3767
C 1.8699 -2.0193 3.9606
C 0.9571 -0.6642 0.6284
H -2.6417 1.9578 -2.1246
C 0.7717 0.6381 -4.1311
H 1.8347 -0.9934 0.0882
H 1.0634 -1.7662 4.6337
SMILES: C=Cc1ccc2ccc(C(C)=O)nc2c1

30
C14H15N
H -0.9940 3.2678 0.9341
C -2.6938 1.6589 -2.1138
C 0.3925 -0.1825 0.1029
C -2.6673 1.7259 -0.5896
H 3.9780 -4.8061 -0.1501
H -2.4432 0.6514 -2.4421
C 2.5773 -3.2391 -0.1627
C -3.7175 0.7955 0.0126
H 1.8896 -3.8004 -0.7847
C 2.4533 0.2198 1.3477
H -3.6860 1.9122 -2.4872
C 0.8854 -1.4676 -0.2252
H 0.2596 -2.1045 -0.8362
C 3.7358 -3.8087 0.1844
C 0.6682 1.9503 1.2019
H 1.2479 2.6357 1.8069
C -1.2961 1.3718 -0.0645
C 2.1171 -1.8986 0.2137
C -0.5660 2.2981 0.7221
H -3.5050 -0.2332 -0.2747
C 2.9043 -1.0265 1.0164
H -4.7117 1.0613 -0.3465
H -3.7186 0.8519 1.1010
H 4.4667 -3.3076 0.8026
H -1.9744 2.3494 -2.5534
H 3.8721 -1.3525 1.3689
C 1.1877 0.6750 0.8988
H 3.0582 0.8771 1.9590
N -0.8347 0.1752 -0.3646
H -2.8854 2.7500 -0.2778
SMILES: C=Cc1ccc2ccc(C(C)C)nc2c1